Effects of one substituent, computed (isolated molecules, 298.15 K, from a machine-learned potential, ±0.5 kcal/mol)

**Bond dissociation enthalpy**

substituent,molecule,product,bond dissociation enthalpy (kcal/mol)
isopropenyl,C=C(C)CC(O)(C#N)S(C)(=O)=O,[CH2]C(=C)C + CS(=O)(=O)[C](O)C#N,66.5
4-chlorophenyl,CS(=O)(=O)C(O)(C#N)Cc1ccc(Cl)cc1,CS(=O)(=O)[C](O)C#N + [CH2]c1ccc(Cl)cc1,68.2
nitro,CS(=O)(=O)C(O)(C#N)C[N+](=O)[O-],CS(=O)(=O)[C](O)C#N + [CH2][N+](=O)[O-],73.9
methoxy,COCC(O)(C#N)S(C)(=O)=O,[CH2]OC + CS(=O)(=O)[C](O)C#N,76.0
amino,CS(=O)(=O)C(O)(C#N)CN,CS(=O)(=O)[C](O)C#N + [CH2]N,77.1
ethyl,CCCC(O)(C#N)S(C)(=O)=O,[CH2]CC + CS(=O)(=O)[C](O)C#N,80.6
H,CC(O)(C#N)S(C)(=O)=O,[CH3] + CS(=O)(=O)[C](O)C#N,80.7
methylsulfonyl,CS(=O)(=O)CC(O)(C#N)S(C)(=O)=O,[CH2]S(C)(=O)=O + CS(=O)(=O)[C](O)C#N,80.8
2-oxopropyl,CC(=O)CCC(O)(C#N)S(C)(=O)=O,[CH2]CC(C)=O + CS(=O)(=O)[C](O)C#N,84.2

**Deprotonation enthalpy**

substituent,molecule,product,deprotonation enthalpy (kcal/mol)
methylsulfonyl,C=C(C)C(CN)CS(C)(=O)=O,C=C(C)C(C[NH-])CS(C)(=O)=O,375.0
phenoxy,C=C(C)C(CN)COc1ccccc1,C=C(C)C(C[NH-])COc1ccccc1,386.2
methoxycarbonyl,C=C(C)C(CN)CC(=O)OC,C=C(C)C(C[NH-])CC(=O)OC,387.5
4-methylphenyl,C=C(C)C(CN)Cc1ccc(C)cc1,C=C(C)C(C[NH-])Cc1ccc(C)cc1,388.1
propargyl,C#CCCC(CN)C(=C)C,C#CCCC(C[NH-])C(=C)C,389.2
vinyl,C=CCC(CN)C(=C)C,C=CCC(C[NH-])C(=C)C,390.9
H,C=C(C)C(C)CN,C=C(C)C(C)C[NH-],394.0

**Proton affinity**

substituent,molecule,product,proton affinity (kcal/mol)
nitro,O=C(O)C(CF)N[N+](=O)[O-],O=[N+]([O-])NC(CF)C(O)=[OH+],186.7
cyanomethyl,N#CCNC(CF)C(=O)O,N#CCNC(CF)C(O)=[OH+],193.1
propynyl,CC#CNC(CF)C(=O)O,CC#CNC(CF)C(O)=[OH+],196.3
H,NC(CF)C(=O)O,NC(CF)C(O)=[OH+],197.5
phenyl,O=C(O)C(CF)Nc1ccccc1,OC(=[OH+])C(CF)Nc1ccccc1,198.6
2-hydroxyethyl,O=C(O)C(CF)NCCO,OCCNC(CF)C(O)=[OH+],208.0